# Bonds broken and formed, computed (isolated molecules, 298.15 K, bond dissociation enthalpies in kJ/mol, from a machine-learned potential, ±2 kJ/mol)

CC(=O)CC1COOO1 + O -> CC(=O)O + CC1COOO1
Broken: C-C in CC(=O)CC1COOO1 356.4, O-H in O 496.4
Formed: C-O in CC(=O)O 457.5, C-H in CC1COOO1 429.8
ΔH = 852.8 - 887.3 = -34.5 kJ/mol